# Conformers, calculated (gas phase, atoms numbered as in the SMILES, hydrogens last, ±0.004 eV)

## COC(=O)[C@H]1CC[C@H](C(=O)O)CC1

conformer  shape                                                                                                              ΔE (eV)
1          C1-O2-C3-O4 1°; O2-C3-C5-C6 84°; C7-C8-C9-O10 -17°; C8-C9-O11-H23 178°; C3 on C5 equatorial; C9 on C8 equatorial   0.000
2          C1-O2-C3-O4 0°; O2-C3-C5-C6 -59°; C7-C8-C9-O10 -14°; C8-C9-O11-H23 178°; C3 on C5 equatorial; C9 on C8 equatorial  0.034
3          C1-O2-C3-O4 0°; O2-C3-C5-C6 -173°; C7-C8-C9-O10 -130°; C8-C9-O11-H23 178°; C3 on C5 axial; C9 on C8 axial          0.035

## C=C[C@@H](OC)OC(=O)CCO

conformer  shape                                                                                                                        ΔE (eV)
1          C1-C2-C3-O4 -130°; C2-C3-O4-C5 -169°; C2-C3-O6-C7 137°; C3-O6-C7-O8 -2°; O6-C7-C9-C10 173°; hydrogen bond O11-H···O8 2.16 Å  0.000
2          C1-C2-C3-O4 5°; C2-C3-O4-C5 -169°; C2-C3-O6-C7 85°; C3-O6-C7-O8 -3°; O6-C7-C9-C10 -39°                                       0.069
3          C1-C2-C3-O4 128°; C2-C3-O4-C5 -172°; C2-C3-O6-C7 135°; C3-O6-C7-O8 -4°; O6-C7-C9-C10 -51°                                    0.081
4          C1-C2-C3-O4 -137°; C2-C3-O4-C5 -170°; C2-C3-O6-C7 131°; C3-O6-C7-O8 1°; O6-C7-C9-C10 128°                                    0.104
5          C1-C2-C3-O4 9°; C2-C3-O4-C5 -169°; C2-C3-O6-C7 138°; C3-O6-C7-O8 0°; O6-C7-C9-C10 -175°                                      0.108

## COC(=O)[C@@H]1CCCN(C)[C@@]1(CO)OCc1ccccc1B(O)O

conformer  shape                                                                                                                                                                                                                                                  ΔE (eV)
1          C1-O2-C3-O4 -5°; O2-C3-C5-C6 106°; N9-C11-C12-O13 76°; C11-C12-O13-H40 44°; N9-C11-O14-C15 59°; C3 on C5 equatorial; C10 on N9 equatorial; C12 on C11 axial; O14 on C11 equatorial; hydrogen bond O13-H···O14 2.07 Å; hydrogen bond O24-H···O4 1.90 Å  0.000
2          C1-O2-C3-O4 -1°; O2-C3-C5-C6 -97°; N9-C11-C12-O13 -90°; C11-C12-O13-H40 -80°; N9-C11-O14-C15 -59°; C3 on C5 equatorial; C10 on N9 axial; C12 on C11 axial; O14 on C11 equatorial; hydrogen bond O13-H···O4 2.02 Å                                      0.022
3          C1-O2-C3-O4 -7°; O2-C3-C5-C6 20°; N9-C11-C12-O13 168°; C11-C12-O13-H40 -36°; N9-C11-O14-C15 -59°; C3 on C5 equatorial; C10 on N9 axial; C12 on C11 axial; O14 on C11 equatorial; hydrogen bond O13-H···O14 2.15 Å                                      0.254
4          C1-O2-C3-O4 -1°; O2-C3-C5-C6 38°; N9-C11-C12-O13 -57°; C11-C12-O13-H40 -172°; N9-C11-O14-C15 61°; C3 on C5 equatorial; C10 on N9 equatorial; C12 on C11 axial; O14 on C11 equatorial                                                                   0.307

## COC(=O)[C@@H]1CCCN(C)[C@]1(CO)OCc1ccccc1B(O)O

conformer  shape                                                                                                                                                                                                                                           ΔE (eV)
1          C1-O2-C3-O4 -1°; O2-C3-C5-C6 15°; N9-C11-C12-O13 86°; C11-C12-O13-H40 80°; N9-C11-O14-C15 62°; C3 on C5 equatorial; C10 on N9 axial; C12 on C11 equatorial; O14 on C11 axial; hydrogen bond O13-H···O4 1.96 Å; hydrogen bond O24-H···N9 1.78 Å  0.000
2          C1-O2-C3-O4 6°; O2-C3-C5-C6 -142°; N9-C11-C12-O13 -172°; C11-C12-O13-H40 49°; N9-C11-O14-C15 63°; C3 on C5 axial; C10 on N9 axial; C12 on C11 axial; O14 on C11 equatorial; hydrogen bond O13-H···O24 1.98 Å                                    0.408
3          C1-O2-C3-O4 -4°; O2-C3-C5-C6 47°; N9-C11-C12-O13 -166°; C11-C12-O13-H40 47°; N9-C11-O14-C15 60°; C3 on C5 equatorial; C10 on N9 axial; C12 on C11 equatorial; O14 on C11 axial; hydrogen bond O13-H···O23 2.12 Å                                0.409
4          C1-O2-C3-O4 -5°; O2-C3-C5-C6 57°; N9-C11-C12-O13 -163°; C11-C12-O13-H40 36°; N9-C11-O14-C15 53°; C3 on C5 equatorial; C10 on N9 axial; C12 on C11 equatorial; O14 on C11 axial; hydrogen bond O13-H···O14 2.10 Å                                0.507
5          C1-O2-C3-O4 -3°; O2-C3-C5-C6 43°; N9-C11-C12-O13 81°; C11-C12-O13-H40 177°; N9-C11-O14-C15 64°; C3 on C5 axial; C10 on N9 axial; C12 on C11 axial; O14 on C11 equatorial                                                                        0.736

## CSC/C=C\S

conformer  shape                                                   ΔE (eV)
1          C1-S2-C3-C4 -65°; S2-C3-C4-C5 112°; C4-C5-S6-H14 180°   0.000
2          C1-S2-C3-C4 -64°; S2-C3-C4-C5 108°; C4-C5-S6-H14 -2°    0.034
3          C1-S2-C3-C4 54°; S2-C3-C4-C5 74°; C4-C5-S6-H14 -27°     0.039
4          C1-S2-C3-C4 172°; S2-C3-C4-C5 118°; C4-C5-S6-H14 -171°  0.082

14
CSC/C=C\S conformer 1, 0.000 eV
C 0.6565 -1.7578 -0.8220
S 1.1611 -0.3380 -1.8060
C 0.8255 0.9782 -0.6026
C -0.6262 1.0979 -0.2890
C -1.1839 0.8004 0.8880
S -0.2712 0.2429 2.2870
H -0.3741 -1.6479 -0.4919
H 1.3081 -1.8830 0.0399
H 0.7358 -2.6317 -1.4636
H 1.1963 1.8882 -1.0736
H 1.4208 0.8016 0.2940
H -1.2759 1.4182 -1.0930
H -2.2494 0.8984 1.0328
H -1.3234 0.1326 3.1001

14
CSC/C=C\S conformer 2, 0.034 eV
C 0.2390 -1.7973 0.7552
S -0.7096 -1.7420 -0.7730
C -0.3497 -0.0369 -1.2834
C -0.8920 0.9663 -0.3262
C -0.1984 1.7328 0.5232
S 1.5305 1.8492 0.7880
H -0.0647 -0.9947 1.4238
H 1.3065 -1.7297 0.5549
H 0.0257 -2.7543 1.2242
H -0.8345 0.0648 -2.2541
H 0.7223 0.0697 -1.4437
H -1.9708 1.0523 -0.2921
H -0.7296 2.4121 1.1766
H 1.9252 0.9077 -0.0733

14
CSC/C=C\S conformer 3, 0.039 eV
C 1.4751 1.5260 -0.0931
S 1.3050 0.1437 1.0457
C -0.5082 -0.0081 1.0786
C -1.1530 -0.1621 -0.2608
C -1.1254 -1.2723 -1.0071
S -0.2883 -2.7653 -0.6317
H 0.9774 2.4111 0.2988
H 1.0751 1.2716 -1.0716
H 2.5391 1.7292 -0.1842
H -0.9165 0.8545 1.6018
H -0.6895 -0.8933 1.6914
H -1.6944 0.6884 -0.6550
H -1.6626 -1.3094 -1.9448
H 0.6662 -2.2139 0.1321

14
CSC/C=C\S conformer 4, 0.082 eV
C -0.7489 1.5559 2.2062
S -0.0616 -0.0316 1.7098
C 0.2663 0.3531 -0.0321
C 1.0327 -0.7692 -0.6445
C 0.6055 -1.5254 -1.6587
S -0.9329 -1.2814 -2.4743
H -0.0196 2.3521 2.0713
H -1.6519 1.7804 1.6423
H -1.0006 1.4817 3.2611
H 0.8468 1.2769 -0.0684
H -0.6797 0.5201 -0.5481
H 2.0032 -0.9898 -0.2190
H 1.2227 -2.3228 -2.0450
H -0.8820 -2.3999 -3.2005

## OB(O)CCOC1CC1

conformer  shape                                                                                                                       ΔE (eV)
1          H10-O1-B2-O3 178°; O1-B2-O3-H11 179°; O1-B2-C4-C5 -31°; B2-C4-C5-O6 58°; C4-C5-O6-C7 -178°; hydrogen bond O1-H···O6 1.92 Å  0.000
2          H10-O1-B2-O3 177°; O1-B2-O3-H11 -2°; O1-B2-C4-C5 125°; B2-C4-C5-O6 -57°; C4-C5-O6-C7 174°                                   0.022
3          H10-O1-B2-O3 175°; O1-B2-O3-H11 -3°; O1-B2-C4-C5 113°; B2-C4-C5-O6 -57°; C4-C5-O6-C7 178°                                   0.035
4          H10-O1-B2-O3 1°; O1-B2-O3-H11 0°; O1-B2-C4-C5 38°; B2-C4-C5-O6 60°; C4-C5-O6-C7 -171°                                       0.150
5          H10-O1-B2-O3 0°; O1-B2-O3-H11 -3°; O1-B2-C4-C5 137°; B2-C4-C5-O6 -59°; C4-C5-O6-C7 177°                                     0.158